**Reaction energies (computed, isolated molecules, 298.15 K, from a machine-learned potential, ±3 kJ/mol)**

reaction	type	heat of reaction (kJ/mol)
C=Cc1cccc(OCNC(C)=O)c1 + Br ⇌ CC(=O)NCOc1cccc(CCBr)c1	addition of hydrogen bromide to the C=C bond	-61.9
C=Cc1cccc(OCNC(C)=O)c1 + Cl ⇌ CC(=O)NCOc1cccc(C(C)Cl)c1	addition of hydrogen chloride to the C=C bond	-45.2
C=Cc1cccc(OCNC(C)=O)c1 + C ⇌ C=C + CC(=O)NCOc1cccc(C)c1	exchange of groups with methane	34.4
C=Cc1cccc(OCNC(C)=O)c1 + BrBr ⇌ CC(=O)NCOc1cccc(C(Br)CBr)c1	addition of bromine to the C=C bond	-106.7
C=Cc1cccc(OCNC(C)=O)c1 + O[N+](=O)[O-] ⇌ C=Cc1cc(OCNC(C)=O)ccc1[N+](=O)[O-] + O	nitration of the aromatic ring with nitric acid	-114.9
C=Cc1cccc(OCNC(C)=O)c1 + Br ⇌ CC(=O)NCOc1cccc(C(C)Br)c1	addition of hydrogen bromide to the C=C bond	-54.3
C=Cc1cccc(OCNC(C)=O)c1 + C=CC=C ⇌ CC(=O)NCOc1cccc(C2CC=CCC2)c1	Diels-Alder reaction with 1,3-butadiene	-151.3
CCc1cncc(C(F)(F)F)c1 + ClCl ⇌ FC(F)(F)c1cncc(CCCl)c1 + Cl	chlorination of a saturated carbon	-117.1
CCc1cncc(C(F)(F)F)c1 + O[N+](=O)[O-] ⇌ CCc1cnc([N+](=O)[O-])c(C(F)(F)F)c1 + O	nitration of the aromatic ring with nitric acid	-93.8
CCc1cncc(C(F)(F)F)c1 + C ⇌ CC + Cc1cncc(C(F)(F)F)c1	exchange of groups with methane	11.3
CCc1cncc(C(F)(F)F)c1 + ClCl ⇌ CCc1cc(C(F)(F)F)cnc1Cl + Cl	chlorination of the aromatic ring	-129.1
CCc1cncc(C(F)(F)F)c1 + ClCl ⇌ CCc1cnc(Cl)c(C(F)(F)F)c1 + Cl	chlorination of the aromatic ring	-116.4
CCc1cncc(C(F)(F)F)c1 + O[N+](=O)[O-] ⇌ CCc1cncc(C(F)(F)F)c1[N+](=O)[O-] + O	nitration of the aromatic ring with nitric acid	-88.1
CCc1cncc(C(F)(F)F)c1 + ClCl ⇌ CC(Cl)c1cncc(C(F)(F)F)c1 + Cl	chlorination of a saturated carbon	-121.5
CCc1cncc(C(F)(F)F)c1 + C ⇌ CCc1cncc(C)c1 + FC(F)F	exchange of groups with methane	17.6
C1CCC2CCCCC2CNC1 + ClCl ⇌ ClC12CCCCC1CCCCNC2 + Cl	chlorination of a saturated carbon	-138.9
C1CCC2CCCCC2CNC1 + ClCl ⇌ ClC1CCCC2CCCCNCC12 + Cl	chlorination of a saturated carbon	-135.2
CC(C)(C)CNS(=O)(=O)c1cccc(CO)c1 + O[N+](=O)[O-] ⇌ CC(C)(C)CNS(=O)(=O)c1cc(CO)ccc1[N+](=O)[O-] + O	nitration of the aromatic ring with nitric acid	-105.4
CC(C)(C)CNS(=O)(=O)c1cccc(CO)c1 ⇌ CC(C)(C)CNS(=O)(=O)c1cccc(C=O)c1 + [H][H]	loss of hydrogen from the alcohol	61.5
CC(C)(C)CNS(=O)(=O)c1cccc(CO)c1 + C ⇌ CC + CC(C)CNS(=O)(=O)c1cccc(CO)c1	exchange of groups with methane	24.7
CC(C)(C)CNS(=O)(=O)c1cccc(CO)c1 + C ⇌ CO + Cc1cccc(S(=O)(=O)NCC(C)(C)C)c1	exchange of groups with methane	18.1
CC(C)(C)CNS(=O)(=O)c1cccc(CO)c1 + ClCl ⇌ CC(C)(C)CNS(=O)(=O)c1cc(Cl)cc(CO)c1 + Cl	chlorination of the aromatic ring	-119.9
CC(C)(C)CNS(=O)(=O)c1cccc(CO)c1 + ClCl ⇌ CC(C)(C)CNS(=O)(=O)c1cc(CO)ccc1Cl + Cl	chlorination of the aromatic ring	-113.8
CC(C)(C)CNS(=O)(=O)c1cccc(CO)c1 + ClCl ⇌ CC(C)(C)CNS(=O)(=O)c1cccc(C(O)Cl)c1 + Cl	chlorination of a saturated carbon	-137.0
CC(C)(C)CNS(=O)(=O)c1cccc(CO)c1 + O[N+](=O)[O-] ⇌ CC(C)(C)CNS(=O)(=O)c1ccc([N+](=O)[O-])c(CO)c1 + O	nitration of the aromatic ring with nitric acid	-117.6
NCCOC(=O)CS + ClCl ⇌ NCCOC(=O)C(S)Cl + Cl	chlorination of a saturated carbon	-105.1
NCCOC(=O)CS + O ⇌ NCCO + O=C(O)CS	hydrolysis of the C(=O)-O bond	13.8
NCCOC(=O)CS + C ⇌ CCOC(=O)CS + CN	exchange of groups with methane	20.0
NCCOC(=O)CS + C ⇌ CCN + COC(=O)CS	exchange of groups with methane	25.0
NCCOC(=O)CS + ClCl ⇌ NC(Cl)COC(=O)CS + Cl	chlorination of a saturated carbon	-145.5